Isomers of C8H9F3O4, computed (isolated molecules, 298.15 K, machine-learned potential, ±0.2 kcal/mol):

| isomer | relative enthalpy (kcal/mol) |
| --- | --- |
| C=C[C@@H](OC(=O)COC(F)(F)F)[C@@H]1CO1 | 0.0 |
| C=C[C@@H](OC(=O)COC(F)(F)F)[C@H]1CO1 | 0.3 |